**Computed geometry (isolated molecules, Å, at the energy minimum)**

**C=C(/C=C\OC(F)(F)F)OC(F)(F)F, C6H4F6O2**

18
C=C(/C=C\OC(F)(F)F)OC(F)(F)F C6H4F6O2
C -1.334 -0.826 0.644
F -0.369 -0.875 3.933
C 0.322 0.361 -0.832
H -2.259 -1.371 0.746
H -1.527 -0.604 -1.380
C 1.375 1.215 -2.797
C -1.152 -1.181 2.921
O 0.338 0.583 -2.212
C 1.266 0.771 0.017
F -1.219 -2.506 2.810
F -2.383 -0.745 3.179
C -0.896 -0.382 -0.533
H 2.135 1.319 -0.301
F 2.530 0.576 -2.623
F 1.119 1.267 -4.091
O -0.633 -0.607 1.811
F 1.536 2.461 -2.353
H 1.152 0.546 1.062

Rotational constants (GHz): 2.096, 0.231, 0.224

**C=C(/C=C/OC(F)(F)F)[S@](C)=O, C6H7F3O2S**

19
C=C(/C=C/OC(F)(F)F)[S@](C)=O C6H7F3O2S
H 0.792 -1.978 -0.351
C 1.472 -0.315 -2.390
C 0.858 0.003 -1.248
O 0.058 -1.544 2.029
H -1.517 1.039 -2.324
F 0.380 -0.212 3.782
H -1.889 2.398 -1.222
F -1.622 -0.548 3.094
O 0.840 2.452 -2.249
H 0.065 0.452 1.391
F -0.519 -2.156 4.012
H 1.825 -1.322 -2.567
S 0.361 1.723 -1.056
C -1.397 1.433 -1.318
H -1.775 0.737 -0.572
C -0.420 -1.115 3.216
C 0.234 -0.565 1.068
C 0.622 -0.927 -0.153
H 1.634 0.445 -3.142

Rotational constants (GHz): 1.823, 0.347, 0.323

**C=C(/C=C/OC)C(C)=O, C7H10O2**

19
C=C(/C=C/OC)C(C)=O C7H10O2
H 2.821 -0.608 0.283
H 1.685 -0.657 1.734
C -1.092 -0.695 1.309
H -1.163 0.852 -0.133
H -2.725 1.365 1.526
C 2.418 0.100 -2.128
C -0.570 0.104 0.369
H -4.112 0.295 1.854
O -2.337 -0.648 1.822
C 1.828 -0.464 0.680
C 1.050 0.314 -1.529
C -3.168 0.388 1.328
H -0.529 -1.507 1.749
H 2.719 -0.943 -2.043
O 0.149 0.786 -2.193
H 2.382 0.387 -3.174
H 3.163 0.705 -1.611
H -3.329 0.276 0.255
C 0.811 -0.053 -0.096

Rotational constants (GHz): 3.575, 0.814, 0.681

**C=C(/C=C\OC)C(C)=O, C7H10O2**

19
C=C(/C=C\OC)C(C)=O C7H10O2
H 1.932 -0.396 0.767
H 0.792 -2.373 -3.160
H 2.124 -1.209 -1.450
C -1.286 0.536 0.130
C 0.063 0.693 2.186
H -1.952 0.680 2.940
H -1.385 2.268 2.436
O 1.116 0.485 2.756
C 1.063 -0.306 0.133
H -0.309 -1.213 -3.934
C -1.086 1.339 2.921
H -1.439 0.269 -0.903
C -0.110 0.307 0.746
C 0.554 -1.317 -3.285
C 1.191 -0.771 -1.116
O 0.200 -0.733 -2.039
H -0.764 1.546 3.937
H 1.405 -0.798 -3.726
H -2.108 0.993 0.660

Rotational constants (GHz): 4.488, 0.769, 0.662